## Conformers of Oc1nccnc1C(F)F (computed, gas phase, atoms numbered as in the SMILES, hydrogens last, ±0.4 kJ/mol)

conformer,shape,ΔE (kJ/mol)
1,H11-O1-C2-N3 0°; N6-C7-C8-F9 -122°,0.00
2,H11-O1-C2-N3 -172°; N6-C7-C8-F9 137°,6.41